Calculated heats of reaction (gas phase, 298.15 K, from a machine-learned potential, ±2 kJ/mol)

| reaction | type | reaction enthalpy (kJ/mol) | ΔG (kJ/mol) |
| --- | --- | --- | --- |
| CC(F)CCCl + O ⇌ CC(F)CCO + Cl | exchange of chlorine for hydroxyl | 25 | 28 |
| CC(F)CCCl ⇌ C=CC(C)F + Cl | loss of hydrogen chloride | 69 | 26 |
| CC(F)CCCl + ClCl ⇌ CC(F)C(Cl)CCl + Cl | chlorination of a saturated carbon | -117 | -114 |
| CC(F)CCCl + ClCl ⇌ FC(CCl)CCCl + Cl | chlorination of a saturated carbon | -110 | -107 |
| CC(F)CCF + C ⇌ CC(C)F + CCF | exchange of groups with methane | 9 | 1 |
| CC(F)CCF + ClCl ⇌ CC(F)C(Cl)CF + Cl | chlorination of a saturated carbon | -116 | -113 |
| CC(F)CCF + ClCl ⇌ FCCC(F)CCl + Cl | chlorination of a saturated carbon | -110 | -108 |